# Computed enthalpies of homolysis (gas phase, 298.15 K, machine-learned potential, ±0.6 kcal/mol)

## COc1ccc(CC(=O)NCC2CC2)cc1

bond: radicals formed | enthalpy of homolysis (kcal/mol)
- C-H: COc1c[c]c(CC(=O)NCC2CC2)cc1 + [H] | 112.6
- C-H: COc1[c]cc(CC(=O)NCC2CC2)cc1 + [H] | 112.6
- C-H: COc1ccc(CC(=O)NCC2[CH]C2)cc1 + [H] | 108.9
- N-H: COc1ccc(CC(=O)[N]CC2CC2)cc1 + [H] | 107.2
- C-H: COc1ccc(CC(=O)NC[C]2CC2)cc1 + [H] | 106.7
- C-O: C[O] + O=C(Cc1cc[c]cc1)NCC1CC1 | 102.0
- C-C: COc1cc[c]cc1 + [CH2]C(=O)NCC1CC1 | 101.5
- C-N: COc1ccc(C[C]=O)cc1 + [NH]CC1CC1 | 98.3
- C-H: [CH2]Oc1ccc(CC(=O)NCC2CC2)cc1 + [H] | 97.7
- C-N: COc1ccc(CC([NH])=O)cc1 + [CH2]C1CC1 | 94.7
- C-C: [CH2]NC(=O)Cc1ccc(OC)cc1 + [CH]1CC1 | 92.5
- C-H: COc1ccc(CC(=O)N[CH]C2CC2)cc1 + [H] | 92.0
- C-H: COc1ccc([CH]C(=O)NCC2CC2)cc1 + [H] | 86.3
- C-C: [CH2]c1ccc(OC)cc1 + O=[C]NCC1CC1 | 76.2
- C-O: [CH3] + [O]c1ccc(CC(=O)NCC2CC2)cc1 | 64.9

## COc1ccc(CC(=O)NCNC(C)=O)cc1

- C-H: COc1[c]cc(CC(=O)NCNC(C)=O)cc1 + [H] | 112.8
- C-H: COc1c[c]c(CC(=O)NCNC(C)=O)cc1 + [H] | 112.6
- N-H: COc1ccc(CC(=O)[N]CNC(C)=O)cc1 + [H] | 110.5
- N-H: COc1ccc(CC(=O)NC[N]C(C)=O)cc1 + [H] | 109.0
- C-O: C[O] + CC(=O)NCNC(=O)Cc1cc[c]cc1 | 101.6
- C-C: COc1cc[c]cc1 + [CH2]C(=O)NCNC(C)=O | 100.9
- C-N: COc1ccc(C[C]=O)cc1 + CC(=O)NC[NH] | 100.8
- C-N: COc1ccc(CC(=O)NC[NH])cc1 + C[C]=O | 99.2
- C-H: [CH2]C(=O)NCNC(=O)Cc1ccc(OC)cc1 + [H] | 98.3
- C-H: [CH2]Oc1ccc(CC(=O)NCNC(C)=O)cc1 + [H] | 97.7
- C-N: COc1ccc(CC([NH])=O)cc1 + [CH2]NC(C)=O | 95.0
- C-N: [CH2]NC(=O)Cc1ccc(OC)cc1 + CC([NH])=O | 93.4
- C-H: COc1ccc(CC(=O)N[CH]NC(C)=O)cc1 + [H] | 92.7
- C-C: COc1ccc(CC(=O)NCN[C]=O)cc1 + [CH3] | 89.1
- C-H: COc1ccc([CH]C(=O)NCNC(C)=O)cc1 + [H] | 84.6
- C-C: [CH2]c1ccc(OC)cc1 + CC(=O)NCN[C]=O | 77.4
- C-O: [CH3] + CC(=O)NCNC(=O)Cc1ccc([O])cc1 | 64.3

## COc1ccc(CNC(C)=O)cc1

- C-H: COc1[c]cc(CNC(C)=O)cc1 + [H] | 112.3
- C-H: COc1c[c]c(CNC(C)=O)cc1 + [H] | 112.2
- N-H: COc1ccc(C[N]C(C)=O)cc1 + [H] | 107.6
- C-O: C[O] + CC(=O)NCc1cc[c]cc1 | 101.8
- C-H: [CH2]C(=O)NCc1ccc(OC)cc1 + [H] | 98.5
- C-H: [CH2]Oc1ccc(CNC(C)=O)cc1 + [H] | 97.5
- C-C: COc1cc[c]cc1 + [CH2]NC(C)=O | 97.2
- C-N: COc1ccc(C[NH])cc1 + C[C]=O | 97.1
- C-C: COc1ccc(CN[C]=O)cc1 + [CH3] | 88.3
- C-H: COc1ccc([CH]NC(C)=O)cc1 + [H] | 83.9
- C-N: [CH2]c1ccc(OC)cc1 + CC([NH])=O | 83.1
- C-O: [CH3] + CC(=O)NCc1ccc([O])cc1 | 64.4

## CP(C)(=O)CC(=O)NCCO

- N-H: CP(C)(=O)CC(=O)[N]CCO + [H] | 109.9
- O-H: CP(C)(=O)CC(=O)NCC[O] + [H] | 108.1
- C-N: CP(C)(=O)C[C]=O + [NH]CCO | 104.2
- C-N: CP(C)(=O)CC([NH])=O + [CH2]CO | 103.1
- C-H: [CH2]P(C)(=O)CC(=O)NCCO + [H] | 103.1
- C-O: [CH2]CNC(=O)CP(C)(C)=O + [OH] | 99.6
- C-H: CP(C)(=O)[CH]C(=O)NCCO + [H] | 99.2
- C-H: CP(C)(=O)CC(=O)N[CH]CO + [H] | 96.8
- C-C: [CH2]P(C)(C)=O + O=[C]NCCO | 95.7
- C-H: CP(C)(=O)CC(=O)NC[CH]O + [H] | 94.7
- C-P: C[P](C)=O + [CH2]C(=O)NCCO | 88.6
- C-P: [CH3] + C[P](=O)CC(=O)NCCO | 88.0
- C-C: [CH2]NC(=O)CP(C)(C)=O + [CH2]O | 84.4

## CP(C)(=O)CC(=O)NC[N+](=O)[O-]

- N-H: CP(C)(=O)CC(=O)[N]C[N+](=O)[O-] + [H] | 115.0
- C-H: [CH2]P(C)(=O)CC(=O)NC[N+](=O)[O-] + [H] | 103.2
- C-N: CP(C)(=O)C[C]=O + [NH]C[N+](=O)[O-] | 102.7
- C-N: CP(C)(=O)CC([NH])=O + [CH2][N+](=O)[O-] | 101.2
- C-H: CP(C)(=O)[CH]C(=O)NC[N+](=O)[O-] + [H] | 98.2
- C-C: [CH2]P(C)(C)=O + O=[C]NC[N+](=O)[O-] | 96.9
- C-H: CP(C)(=O)CC(=O)N[CH][N+](=O)[O-] + [H] | 95.4
- C-P: [CH3] + C[P](=O)CC(=O)NC[N+](=O)[O-] | 88.1
- C-P: C[P](C)=O + [CH2]C(=O)NC[N+](=O)[O-] | 87.8
- C-N: [CH2]NC(=O)CP(C)(C)=O + O=[N+][O-] | 56.8

## CP(C)CC(=O)NCC1CCC1

- N-H: CP(C)CC(=O)[N]CC1CCC1 + [H] | 107.3
- C-H: CP(C)CC(=O)NCC1[CH]CC1 + [H] | 100.2
- C-H: CP(C)CC(=O)NCC1C[CH]C1 + [H] | 99.9
- C-H: CP(C)CC(=O)NC[C]1CCC1 + [H] | 99.8
- C-H: [CH2]P(C)CC(=O)NCC1CCC1 + [H] | 98.1
- C-N: CP(C)C[C]=O + [NH]CC1CCC1 | 97.0
- C-N: CP(C)CC([NH])=O + [CH2]C1CCC1 | 95.8
- C-H: CP(C)[CH]C(=O)NCC1CCC1 + [H] | 93.7
- C-H: CP(C)CC(=O)N[CH]C1CCC1 + [H] | 92.9
- C-C: [CH2]NC(=O)CP(C)C + [CH]1CCC1 | 84.8
- C-C: [CH2]P(C)C + O=[C]NCC1CCC1 | 84.4
- C-P: [CH3] + C[P]CC(=O)NCC1CCC1 | 75.1
- C-P: C[P]C + [CH2]C(=O)NCC1CCC1 | 71.5